Conformers, computed (isolated molecules, atoms numbered as in the SMILES, hydrogens last, machine-learned potential, ±0.4 kJ/mol)

**C[C@](CC(=O)[C@@H]1CCSC1)(c1csc([N+](=O)[O-])c1)c1cnsn1**

conformer: shape | relative energy (kJ/mol)
1: C1-C2-C3-C4 163°; C2-C3-C4-O5 22°; C3-C4-C6-C7 -166°; C1-C2-C11-C12 -158°; S13-C14-N15-O16 180° | 0.00
2: C1-C2-C3-C4 -71°; C2-C3-C4-O5 27°; C3-C4-C6-C7 -160°; C1-C2-C11-C12 9°; S13-C14-N15-O16 -1° | 0.77
3: C1-C2-C3-C4 169°; C2-C3-C4-O5 37°; C3-C4-C6-C7 -174°; C1-C2-C11-C12 -66°; S13-C14-N15-O16 0° | 0.77
4: C1-C2-C3-C4 -69°; C2-C3-C4-O5 20°; C3-C4-C6-C7 -52°; C1-C2-C11-C12 10°; S13-C14-N15-O16 0° | 3.66
5: C1-C2-C3-C4 -72°; C2-C3-C4-O5 43°; C3-C4-C6-C7 -176°; C1-C2-C11-C12 18°; S13-C14-N15-O16 178° | 4.53

**C[C@H](CC(=O)C1CNC1)c1ccnnc1CCN(C)C**

1: C1-C2-C3-C4 73°; C2-C3-C4-O5 9°; C3-C4-C6-C7 -171°; C1-C2-C10-C11 74°; N14-C15-C16-C17 -113° | 0.00
2: C1-C2-C3-C4 77°; C2-C3-C4-O5 0°; C3-C4-C6-C7 180°; C1-C2-C10-C11 57°; N14-C15-C16-C17 99° | 1.74
3: C1-C2-C3-C4 71°; C2-C3-C4-O5 17°; C3-C4-C6-C7 -152°; C1-C2-C10-C11 74°; N14-C15-C16-C17 -113° | 3.48
4: C1-C2-C3-C4 -72°; C2-C3-C4-O5 49°; C3-C4-C6-C7 59°; C1-C2-C10-C11 36°; N14-C15-C16-C17 -104° | 4.05
5: C1-C2-C3-C4 75°; C2-C3-C4-O5 20°; C3-C4-C6-C7 -31°; C1-C2-C10-C11 26°; N14-C15-C16-C17 -89° | 6.68